## Calculated conformers (gas phase, atoms numbered as in the SMILES, hydrogens last, machine-learned potential, ±0.1 kcal/mol)

### OCC[C@@H]1C[C@H](CO)CCCN1

conformer: shape | energy above the lowest (kcal/mol)
1: H13-O1-C2-C3 40°; O1-C2-C3-C4 -70°; C2-C3-C4-C5 -178°; C5-C6-C7-O8 58°; C6-C7-O8-H24 180°; hydrogen bond O1-H···N12 1.93 Å | 0.00
2: H13-O1-C2-C3 -37°; O1-C2-C3-C4 62°; C2-C3-C4-C5 56°; C5-C6-C7-O8 65°; C6-C7-O8-H24 -176°; hydrogen bond O1-H···N12 1.97 Å | 0.49
3: H13-O1-C2-C3 -46°; O1-C2-C3-C4 61°; C2-C3-C4-C5 60°; C5-C6-C7-O8 177°; C6-C7-O8-H24 -67°; hydrogen bond O1-H···N12 2.02 Å | 0.97
4: H13-O1-C2-C3 65°; O1-C2-C3-C4 -46°; C2-C3-C4-C5 92°; C5-C6-C7-O8 61°; C6-C7-O8-H24 -77°; hydrogen bond O1-H···N12 2.17 Å | 3.10
5: H13-O1-C2-C3 180°; O1-C2-C3-C4 -66°; C2-C3-C4-C5 -162°; C5-C6-C7-O8 62°; C6-C7-O8-H24 -178°; hydrogen bond N12-H···O1 2.14 Å | 3.10

### OCC[C@@H]1C[C@@H](F)[C@@H]2C[C@@H](F)C[C@@H]12

1: H14-O1-C2-C3 -179°; O1-C2-C3-C4 -61°; C2-C3-C4-C5 -64° | 0.00
2: H14-O1-C2-C3 178°; O1-C2-C3-C4 58°; C2-C3-C4-C5 178° | 0.02
3: H14-O1-C2-C3 -64°; O1-C2-C3-C4 -59°; C2-C3-C4-C5 -65° | 0.33
4: H14-O1-C2-C3 180°; O1-C2-C3-C4 -179°; C2-C3-C4-C5 -66° | 0.38
5: H14-O1-C2-C3 -62°; O1-C2-C3-C4 179°; C2-C3-C4-C5 -178° | 0.59

### OCC[C@@H]1C[C@@H](F)[C@@H]2C[C@H](F)C[C@H]12

1: H14-O1-C2-C3 -178°; O1-C2-C3-C4 -70°; C2-C3-C4-C5 -176° | 0.00
2: H14-O1-C2-C3 -60°; O1-C2-C3-C4 178°; C2-C3-C4-C5 177° | 0.32
3: H14-O1-C2-C3 177°; O1-C2-C3-C4 -63°; C2-C3-C4-C5 -70° | 0.48
4: H14-O1-C2-C3 70°; O1-C2-C3-C4 -64°; C2-C3-C4-C5 -67° | 0.53
5: H14-O1-C2-C3 -179°; O1-C2-C3-C4 -179°; C2-C3-C4-C5 -69° | 0.61

### OCC[C@@H]1C[C@@H](F)[C@H]2C[C@@H](F)C[C@H]12

1: H14-O1-C2-C3 178°; O1-C2-C3-C4 -62°; C2-C3-C4-C5 -67° | 0.00
2: H14-O1-C2-C3 -67°; O1-C2-C3-C4 -60°; C2-C3-C4-C5 -66° | 0.21
3: H14-O1-C2-C3 180°; O1-C2-C3-C4 -176°; C2-C3-C4-C5 -164° | 0.26
4: H14-O1-C2-C3 -174°; O1-C2-C3-C4 67°; C2-C3-C4-C5 -165° | 0.28
5: H14-O1-C2-C3 -72°; O1-C2-C3-C4 68°; C2-C3-C4-C5 -166° | 0.75

### OCC[C@@H]1C[C@@H](F)C[C@H]1OCc1cccnc1

1: H18-O1-C2-C3 61°; O1-C2-C3-C4 -67°; C2-C3-C4-C5 -167°; C8-C9-O10-C11 -73°; C9-O10-C11-C12 -175°; hydrogen bond O1-H···O10 1.83 Å | 0.00
2: H18-O1-C2-C3 180°; O1-C2-C3-C4 175°; C2-C3-C4-C5 -177°; C8-C9-O10-C11 -68°; C9-O10-C11-C12 -65° | 3.38
3: H18-O1-C2-C3 153°; O1-C2-C3-C4 -73°; C2-C3-C4-C5 -169°; C8-C9-O10-C11 -178°; C9-O10-C11-C12 53° | 3.71
4: H18-O1-C2-C3 -60°; O1-C2-C3-C4 -59°; C2-C3-C4-C5 -66°; C8-C9-O10-C11 -86°; C9-O10-C11-C12 70° | 3.72
5: H18-O1-C2-C3 180°; O1-C2-C3-C4 -61°; C2-C3-C4-C5 -65°; C8-C9-O10-C11 -70°; C9-O10-C11-C12 -172° | 4.04

### OCC[C@@H]1C[C@H](F)C[C@@H]1OCc1cccnc1

1: H18-O1-C2-C3 -46°; O1-C2-C3-C4 73°; C2-C3-C4-C5 39°; C8-C9-O10-C11 82°; C9-O10-C11-C12 68°; hydrogen bond O1-H···O10 1.80 Å | 0.00
2: H18-O1-C2-C3 -178°; O1-C2-C3-C4 -57°; C2-C3-C4-C5 -59°; C8-C9-O10-C11 77°; C9-O10-C11-C12 -169° | 0.59
3: H18-O1-C2-C3 40°; O1-C2-C3-C4 -82°; C2-C3-C4-C5 -168°; C8-C9-O10-C11 136°; C9-O10-C11-C12 65°; hydrogen bond O1-H···O10 1.80 Å | 0.63
4: H18-O1-C2-C3 58°; O1-C2-C3-C4 179°; C2-C3-C4-C5 -64°; C8-C9-O10-C11 77°; C9-O10-C11-C12 -167° | 1.99
5: H18-O1-C2-C3 -67°; O1-C2-C3-C4 -59°; C2-C3-C4-C5 -64°; C8-C9-O10-C11 68°; C9-O10-C11-C12 164° | 2.03